**Conformers, calculated (gas phase, atoms numbered as in the SMILES, hydrogens last, machine-learned potential, ±0.4 kJ/mol)**

N#CCNc1ccccc1:

conformer	shape	ΔE (kJ/mol)
1	C2-C3-N4-C5 -60°; C3-N4-C5-C6 162°	0.0
2	C2-C3-N4-C5 -172°; C3-N4-C5-C6 -19°	3.6

c1ccc(CCC[C@H]2CS2)cc1:

conformer	shape	ΔE (kJ/mol)
1	C3-C4-C5-C6 -107°; C4-C5-C6-C7 61°; C5-C6-C7-C8 178°; C6-C7-C8-C9 -154°	0.0
2	C3-C4-C5-C6 -67°; C4-C5-C6-C7 -59°; C5-C6-C7-C8 -61°; C6-C7-C8-C9 -148°	0.4
3	C3-C4-C5-C6 -71°; C4-C5-C6-C7 -62°; C5-C6-C7-C8 -178°; C6-C7-C8-C9 -152°	0.5
4	C3-C4-C5-C6 -88°; C4-C5-C6-C7 -176°; C5-C6-C7-C8 -60°; C6-C7-C8-C9 -148°	2.0
5	C3-C4-C5-C6 -74°; C4-C5-C6-C7 -64°; C5-C6-C7-C8 -178°; C6-C7-C8-C9 83°	2.5